Geometry and vibrations (computed, isolated molecules, Å, at the energy minimum)

**OB(O)C1(Cl)CCCCCC1, C7H14BClO2**

25
OB(O)C1(Cl)CCCCCC1
C 1.76 -0.15 0.01
H 1.24 1.36 -1.41
H 2.29 -1.98 -1.00
H -0.36 1.18 3.26
H -0.15 -2.63 -1.51
O -2.07 1.93 1.79
B -0.87 1.41 1.42
C 1.44 -1.29 -0.96
C 0.19 -2.10 -0.61
H -2.29 0.30 -0.69
H -1.88 -1.89 -0.11
C 1.06 1.16 -0.35
C -1.23 0.05 -0.74
H 1.34 -0.87 -1.96
H 0.44 -2.88 0.11
C -0.45 1.21 -0.11
O -0.01 1.01 2.39
C -0.98 -1.29 -0.05
H -0.81 -1.12 1.02
H 1.54 -0.44 1.04
H -2.54 2.30 1.04
H 1.52 1.98 0.21
H -0.98 -0.01 -1.81
Cl -1.04 2.73 -0.96
H 2.83 0.05 -0.03

Harmonic vibrations (cm^-1): 28, 95, 121, 167, 180, 235, 242, 267, 300, 334, 370, 401, 445, 474, 522, 557, 605, 627, 686, 745, 777, 815, 869, 887, 896, 961, 975, 1023, 1031, 1047, 1063, 1074, 1102, 1149, 1173, 1216, 1234, 1244, 1283, 1299, 1320, 1353, 1370, 1384, 1390, 1396, 1407, 1417, 1431, 1489, 1492, 1495, 1500, 1513, 1515, 3025, 3030, 3031, 3034, 3040, 3046, 3063, 3075, 3082, 3085, 3086, 3098, 3835, 3842
Zero-point energy: 564.4 kJ/mol
Entropy at 298.15 K (vibrations below 60 cm^-1 counted as 60): 435.3 J/(mol K)
Rotational constants (GHz): 1.289, 0.733, 0.657

**OB(O)[C@@]1(F)C[C@@]2(F)[C@@H](Cl)C[C@H]2S1, C6H8BClF2O2S**

21
OB(O)[C@@]1(F)C[C@@]2(F)[C@@H](Cl)C[C@H]2S1
Cl -0.98 -0.73 3.10
O 2.74 -1.49 -2.21
C -1.26 -0.32 0.30
F -2.22 -1.08 -0.32
O 3.16 0.17 -0.64
H -2.11 1.52 -0.58
H -0.03 1.63 1.68
C -1.19 1.16 -0.12
B 2.27 -0.55 -1.37
C 0.12 -0.91 0.10
F 0.05 -1.02 -2.27
C -1.07 1.54 1.38
H -1.64 2.39 1.73
C -1.64 0.15 1.71
S 0.23 1.40 -1.21
H 2.74 0.88 -0.15
H 2.03 -1.92 -2.69
H -2.72 0.16 1.81
C 0.69 -0.35 -1.20
H 0.77 -0.63 0.93
H 0.06 -2.00 0.06

Harmonic vibrations (cm^-1): 52, 63, 77, 130, 147, 192, 206, 260, 294, 343, 362, 384, 402, 425, 437, 538, 563, 580, 587, 608, 642, 700, 712, 756, 850, 885, 938, 952, 956, 986, 1035, 1052, 1063, 1072, 1084, 1109, 1134, 1172, 1199, 1250, 1255, 1273, 1298, 1342, 1352, 1384, 1458, 1490, 1492, 3071, 3092, 3126, 3129, 3130, 3164, 3848, 3858
Zero-point energy: 388.5 kJ/mol
Entropy at 298.15 K (vibrations below 60 cm^-1 counted as 60): 465.5 J/(mol K)
Rotational constants (GHz): 0.977, 0.419, 0.398

**OB(O)[C@@]1(F)C[C@]2(F)[C@@H](Cl)C[C@H]2S1, C6H8BClF2O2S**

21
OB(O)[C@@]1(F)C[C@]2(F)[C@@H](Cl)C[C@H]2S1
S -0.36 -1.58 -0.96
F -0.83 -1.98 1.62
C -1.08 0.07 -1.02
O 1.70 -2.96 1.93
H -2.04 0.04 -0.52
C -0.13 0.90 -0.17
F 1.15 0.87 -0.74
H 2.44 -0.69 -0.13
H -0.94 0.35 1.73
H -1.74 2.37 -0.25
H 0.86 -3.23 2.29
C 0.10 -1.30 0.81
H -0.26 1.25 -2.70
Cl 0.10 3.62 -0.97
C -0.83 2.13 -0.78
C -0.02 0.22 1.16
O 2.65 -1.39 0.49
B 1.56 -1.92 1.08
H 0.82 0.56 1.75
H -2.04 1.42 -2.57
C -1.11 1.25 -2.03

Harmonic vibrations (cm^-1): 48, 63, 112, 125, 170, 187, 254, 272, 293, 312, 342, 383, 385, 429, 467, 512, 576, 582, 603, 642, 647, 680, 694, 769, 858, 886, 903, 927, 980, 988, 1026, 1046, 1057, 1076, 1088, 1098, 1132, 1179, 1203, 1246, 1276, 1289, 1298, 1337, 1366, 1382, 1480, 1495, 1497, 3065, 3080, 3112, 3127, 3141, 3185, 3834, 3861
Zero-point energy: 389.2 kJ/mol
Entropy at 298.15 K (vibrations below 60 cm^-1 counted as 60): 460.4 J/(mol K)
Rotational constants (GHz): 1.255, 0.392, 0.357